**Calculated interaction energies of NCC[C@@H]1CO1 and COC, C···O (gas phase, molecules kept rigid in the shapes that they have in contact, zero with the same shapes far apart, from a machine-learned potential, ±0.004 eV)**

distance (Å): interaction energy (eV)
3.00: -0.085
3.20: -0.164
3.40: -0.182
3.60: -0.173
3.80: -0.152
4.10: -0.119
4.40: -0.090
4.90: -0.056
5.40: -0.035
6.40: -0.016
7.40: -0.009
9.40: -0.003